Electron affinities of radicals (calculated, gas phase, 298.15 K, ±3 kJ/mol):

radical	anion	electron affinity (kJ/mol)
CC(=O)NC=C([O])Cc1ccc(F)cc1	CC(=O)NC=C([O-])Cc1ccc(F)cc1	203.7
[CH2]C(=O)NC=C(O)Cc1ccc(F)cc1	[CH2-]C(=O)NC=C(O)Cc1ccc(F)cc1	212.1
CC(=O)[N]C=C(O)Cc1ccc(F)cc1	CC(=O)[N-]C=C(O)Cc1ccc(F)cc1	238.4
CS(=O)(=O)[CH]OS(=O)(=O)c1ccccc1	CS(=O)(=O)[CH-]OS(=O)(=O)c1ccccc1	258.8
[CH2]S(=O)(=O)COS(=O)(=O)c1ccccc1	[CH2-]S(=O)(=O)COS(=O)(=O)c1ccccc1	276.2